Computed forces (±0.009 eV/Å), one bond to hydrogen stretched or pressed. Atoms in the order of the SMILES, hydrogens last

molecule                     bond    relaxed length (Å)  length (Å)  force on H, away from its neighbour (eV/Å)  energy above the relaxed shape (eV)
CC(=O)C(=O)C(=O)c1ccc(C)cc1  C1–H17  1.10                1.01        3.70                                        0.15
C#CCCC(=N)c1ccco1            C3–H13  1.09                1.00        3.68                                        0.15